**Computed effects of one substituent (isolated molecules, 298.15 K, ±2 kJ/mol)**

**Bond dissociation enthalpy**

substituent: molecule, product, bond dissociation enthalpy (kJ/mol)
isopropyl: CC(C)CC(CO)c1ccc(N)cc1, CC(C)C[C](CO)c1ccc(N)cc1 + [H], 366.8
H: CC(CO)c1ccc(N)cc1, C[C](CO)c1ccc(N)cc1 + [H], 369.6
ethyl: CCCC(CO)c1ccc(N)cc1, CCC[C](CO)c1ccc(N)cc1 + [H], 370.6
allyl: C=CCCC(CO)c1ccc(N)cc1, C=CCC[C](CO)c1ccc(N)cc1 + [H], 371.4
chloromethyl: Nc1ccc(C(CO)CCCl)cc1, Nc1ccc([C](CO)CCCl)cc1 + [H], 372.3
cyanomethyl: N#CCCC(CO)c1ccc(N)cc1, N#CCC[C](CO)c1ccc(N)cc1 + [H], 374.2

carbamoyl: NC(=O)c1ccc2cc(O)oc2c1, NC(=O)c1[c]c2oc(O)cc2cc1 + [H], 475.7
methylthio: CSc1ccc2cc(O)oc2c1, CSc1[c]c2oc(O)cc2cc1 + [H], 478.4
acetyl: CC(=O)c1ccc2cc(O)oc2c1, CC(=O)c1[c]c2oc(O)cc2cc1 + [H], 478.9
aminomethyl: NCc1ccc2cc(O)oc2c1, NCc1[c]c2oc(O)cc2cc1 + [H], 480.9
acetamido: CC(=O)Nc1ccc2cc(O)oc2c1, CC(=O)Nc1[c]c2oc(O)cc2cc1 + [H], 483.0
methoxycarbonyl: COC(=O)c1ccc2cc(O)oc2c1, COC(=O)c1[c]c2oc(O)cc2cc1 + [H], 485.6
formyl: O=Cc1ccc2cc(O)oc2c1, O=Cc1[c]c2oc(O)cc2cc1 + [H], 485.9
carboxy: O=C(O)c1ccc2cc(O)oc2c1, O=C(O)c1[c]c2oc(O)cc2cc1 + [H], 486.3

**Proton affinity**

substituent: molecule, product, proton affinity (kJ/mol)
methylsulfonyl: CS(=O)(=O)c1ccc2nc(Br)[nH]c2c1, CS(=O)(=O)c1ccc2[nH+]c(Br)[nH]c2c1, 904.8
chloro: Clc1ccc2nc(Br)[nH]c2c1, Clc1ccc2[nH+]c(Br)[nH]c2c1, 919.5
vinyl: C=Cc1ccc2nc(Br)[nH]c2c1, C=Cc1ccc2[nH+]c(Br)[nH]c2c1, 937.9
hydroxy: Oc1ccc2nc(Br)[nH]c2c1, Oc1ccc2[nH+]c(Br)[nH]c2c1, 938.0
methylthio: CSc1ccc2nc(Br)[nH]c2c1, CSc1ccc2[nH+]c(Br)[nH]c2c1, 941.0
methyl: Cc1ccc2nc(Br)[nH]c2c1, Cc1ccc2[nH+]c(Br)[nH]c2c1, 943.5
isopropyl: CC(C)c1ccc2nc(Br)[nH]c2c1, CC(C)c1ccc2[nH+]c(Br)[nH]c2c1, 945.9
cyclopropyl: Brc1nc2ccc(C3CC3)cc2[nH]1, Brc1[nH]c2cc(C3CC3)ccc2[nH+]1, 947.0